Reaction thermochemistry (computed, isolated molecules, 298.15 K, from a machine-learned potential, ±0.02 eV):

reaction: type | reaction enthalpy (eV)
- C=C(O)CS + hydrogen chloride, Cl → CC(O)(Cl)CS: addition of hydrogen chloride to the C=C bond | -0.815
- C=C(O)CS + chlorine, ClCl → C=C(O)C(S)Cl + hydrogen chloride, Cl: chlorination of a saturated carbon | -1.099
- C=C(O)CS + hydrogen, [H][H] → CC(O)CS: hydrogenation of the C=C bond | -1.173
- C=C(O)CS + methane, C → C=C(C)O + methanethiol, CS: exchange of groups with methane | 0.131
- C=C(O)CS(C)(=O)=O + hydrogen chloride, Cl → CS(=O)(=O)CC(O)CCl: addition of hydrogen chloride to the C=C bond | -0.418
- C=C(O)CS(C)(=O)=O + 1,3-butadiene, C=CC=C → CS(=O)(=O)CC1(O)CC=CCC1: Diels-Alder reaction with 1,3-butadiene | -1.586
- C=C(O)CS(C)(=O)=O + methane, C → vinyl alcohol, C=CO + CCS(C)(=O)=O: exchange of groups with methane | 0.364
- C=C(O)CS(C)(=O)=O + chlorine, ClCl → C=C(O)C(Cl)S(C)(=O)=O + hydrogen chloride, Cl: chlorination of a saturated carbon | -0.989
- C=C(O)CS(C)=O + water, O → CS(=O)CC(O)CO: addition of water to the C=C bond | -0.204
- C=C(O)CS(C)=O + 1,3-butadiene, C=CC=C → CS(=O)CC1(O)CC=CCC1: Diels-Alder reaction with 1,3-butadiene | -1.607
- C=C(O)CS(C)=O + bromine, BrBr → CS(=O)CC(O)(Br)CBr: addition of bromine to the C=C bond | -0.970
- C=C(O)CS(C)=O + chlorine, ClCl → C=C(O)CS(=O)CCl + hydrogen chloride, Cl: chlorination of a saturated carbon | -1.082